## Effects of one substituent, computed (gas phase, 298.15 K, machine-learned potential, ±2 kJ/mol)

### Bond dissociation enthalpy

substituent: molecule | product | bond dissociation enthalpy (kJ/mol)
hydroxymethyl: O=C(NCCO)c1cccc(Br)c1 | O=C(NCCO)c1[c]c(Br)ccc1 + [H] | 467.8
dimethylamino: CN(C)CNC(=O)c1cccc(Br)c1 | CN(C)CNC(=O)c1[c]c(Br)ccc1 + [H] | 468.2
phenyl: O=C(NCc1ccccc1)c1cccc(Br)c1 | O=C(NCc1ccccc1)c1[c]c(Br)ccc1 + [H] | 468.7
amino: NCNC(=O)c1cccc(Br)c1 | NCNC(=O)c1[c]c(Br)ccc1 + [H] | 468.8
cyano: N#CCNC(=O)c1cccc(Br)c1 | N#CCNC(=O)c1[c]c(Br)ccc1 + [H] | 469.3
nitro: O=C(NC[N+](=O)[O-])c1cccc(Br)c1 | O=C(NC[N+](=O)[O-])c1[c]c(Br)ccc1 + [H] | 470.3
formyl: O=CCNC(=O)c1cccc(Br)c1 | O=CCNC(=O)c1[c]c(Br)ccc1 + [H] | 470.5
acetamido: CC(=O)NCNC(=O)c1cccc(Br)c1 | CC(=O)NCNC(=O)c1[c]c(Br)ccc1 + [H] | 471.7

### Oxime formation with NO

substituent: molecule | product | reaction enthalpy (kJ/mol)
nitro: C#CC(=O)C[N+](=O)[O-] | C#CC(C[N+](=O)[O-])=NO + O | -65.6
fluoro: C#CC(=O)CF | C#CC(CF)=NO + O | -60.5
isopropenyl: C#CC(=O)CC(=C)C | C#CC(CC(=C)C)=NO + O | -57.4
cyclopropyl: C#CC(=O)CC1CC1 | C#CC(CC1CC1)=NO + O | -55.9
vinyl: C#CC(=O)CC=C | C#CC(CC=C)=NO + O | -55.1
H: acetylacetylene, C#CC(C)=O | C#CC(C)=NO + O | -54.8
methoxymethyl: C#CC(=O)CCOC | C#CC(CCOC)=NO + O | -54.0
carboxymethyl: C#CC(=O)CCC(=O)O | C#CC(CCC(=O)O)=NO + O | -50.0

### Proton affinity

substituent: molecule | product | proton affinity (kJ/mol)
nitro: Cc1nccc([N+](=O)[O-])n1 | Cc1nccc([N+](=O)[O-])[nH+]1 | 855.5
trifluoromethyl: Cc1nccc(C(F)(F)F)n1 | Cc1nccc(C(F)(F)F)[nH+]1 | 868.2
mercapto: Cc1nccc(S)n1 | Cc1nccc(S)[nH+]1 | 903.2
methoxy: COc1ccnc(C)n1 | COc1ccnc(C)[nH+]1 | 916.5
acetoxy: CC(=O)Oc1ccnc(C)n1 | CC(=O)Oc1ccnc(C)[nH+]1 | 925.1
amino: Cc1nccc(N)n1 | Cc1nccc(N)[nH+]1 | 929.8
hydroxymethyl: Cc1nccc(CO)n1 | Cc1nccc(CO)[nH+]1 | 933.5
propynyl: CC#Cc1ccnc(C)n1 | CC#Cc1ccnc(C)[nH+]1 | 937.4